Computed isomers (gas phase, 298.15 K)

C6H5F3O4 (±0.2 kcal/mol)

isomer	ΔH relative to the lowest isomer listed (kcal/mol)
O=C[C@H]1C(=O)OC[C@@H]1OC(F)(F)F	0.0
O=C[C@H]1C(=O)OC[C@H]1OC(F)(F)F	1.9

C8H7F3N2O (±0.6 kcal/mol)

isomer	ΔH relative to the lowest isomer listed (kcal/mol)
CC(=O)Nc1cccc(C(F)(F)F)n1	0.0
CC(=O)Nc1cncc(C(F)(F)F)c1	7.7
CC(=O)Nc1ccncc1C(F)(F)F	8.6
CC(=O)Nc1cnccc1C(F)(F)F	11.8
C=C(C)c1ccnc(OC(F)(F)F)n1	24.2

C12H18S (±0.2 kcal/mol)

isomer	ΔH relative to the lowest isomer listed (kcal/mol)
C=C[C@H](S/C=C\C1CC1)C1CCC1	0.0
C=C[C@H](S/C=C/C1CC1)C1CCC1	0.7

C7H13NO3 (±0.2 kcal/mol)

isomer	ΔH relative to the lowest isomer listed (kcal/mol)
C/N=C(/CCOC)OC(C)=O	0.0
C/N=C(\CCOC)OC(C)=O	3.8

C8H13F2NO (±0.2 kcal/mol)

isomer	ΔH relative to the lowest isomer listed (kcal/mol)
C=C[C@H](OC/C=C/CN)C(F)F	0.0
C=C[C@H](OC/C=C\CN)C(F)F	2.0

C12H9ClF3N3O2 (±0.3 kcal/mol)

isomer	ΔH relative to the lowest isomer listed (kcal/mol)
CO/C=C/c1cc(Cl)cc(Nc2noc(C(F)(F)F)n2)c1	0.0
CO/C=C\c1cc(Cl)cc(Nc2noc(C(F)(F)F)n2)c1	0.6